**Geometry, computed (isolated molecules, Å, at the energy minimum)**

41
C12H17N5O5S2
H -3.6892 0.1807 -1.3693
H -4.8875 -5.5264 0.3404
N -3.1089 -2.0906 1.0198
N -1.1356 -0.4065 1.7206
O 3.8707 3.9635 -0.8891
H 1.7145 2.5127 -1.6469
N -4.7541 -1.5749 -1.1293
H 1.3784 -1.2217 2.1502
H 4.2616 0.8185 -1.5654
C -1.8994 -0.0172 0.6848
C 3.5705 3.4456 -2.1785
N -4.0568 -2.9660 0.6958
H 4.7001 3.4277 0.8601
C 4.4940 2.9918 -0.1108
C -0.1045 0.4102 2.2694
C -5.8724 -5.0781 0.4187
H 5.4197 2.6559 -0.5992
C 1.0592 0.8118 1.4000
H 0.3067 0.7469 -0.5390
N 1.0320 0.3536 0.0465
C -2.9730 -0.9878 0.3022
H -1.3621 -1.2947 2.1403
C -4.8308 -2.6760 -0.3532
H -6.6391 -5.8165 0.1966
H 3.0791 4.2436 -2.7273
O 1.8762 -0.6547 -2.0086
C 2.6803 2.2175 -2.0591
S -6.0824 -3.7881 -0.8167
S 2.3371 -0.1878 -0.7405
C 1.2459 -0.2045 2.4842
H 2.5238 1.7503 -3.0297
H 1.4536 1.8041 1.5655
O -1.7596 1.0271 0.0608
O 3.6668 1.8717 0.1137
H -6.0162 -4.6780 1.4168
H 4.5045 3.1884 -2.6926
H -0.4411 1.1620 2.9701
H 1.8087 0.0852 3.3568
C -3.8099 -0.7248 -0.7911
C 3.3565 1.2432 -1.1108
O 3.0827 -1.0179 0.1437
SMILES: CSc1ncc(C(=O)N[C@H]2C[C@H]2NS(=O)(=O)[C@H]2CCOCO2)nn1

41
C12H17N5O5S2
C 1.7076 0.3591 -4.2053
C -0.9040 -0.1769 2.5921
O -0.2452 2.7316 -3.4539
S -0.5542 -3.8192 4.9064
H 1.2543 1.0196 -4.9443
H 0.1387 3.8167 1.4965
C 1.2302 -1.0737 -4.3776
H 1.5974 -2.0192 -1.3023
N -2.0139 -2.0180 3.5659
S -0.2863 1.5096 -2.7096
H 1.0269 1.2516 2.0437
H -1.4040 1.4833 -0.7865
C 1.4084 0.8661 -2.7948
H 2.7891 0.3893 -4.3351
H -2.1925 -5.3200 5.6217
H 2.0077 2.0960 -0.2661
C -0.9624 1.0857 1.7923
H -2.6619 -4.6133 4.0569
C 0.0094 2.9881 -0.5349
O 1.7204 -1.8670 -3.3005
H 1.6307 -1.5075 -5.2893
N 0.3571 -1.7041 3.7355
C 0.3663 2.9283 0.9240
O -1.2272 0.4833 -3.0463
H -3.0232 -0.5542 2.4996
O -2.0244 1.4803 1.3300
N -0.4986 1.7896 -1.1223
H 0.1395 -1.1226 -4.4030
H 0.1237 -1.3792 -2.1174
H -2.8673 -3.6746 5.5515
C -2.0643 -0.8986 2.8613
H 2.0120 1.7449 -2.5722
O 1.6909 -0.0795 -1.8020
C 1.2174 -1.3878 -2.0974
N 0.2820 -0.5910 3.0343
C 1.4523 3.0092 -0.1065
H 2.0012 3.9321 -0.2048
N 0.2237 1.6987 1.6299
C -2.2494 -4.4042 5.0385
H -0.4205 3.9183 -0.8806
C -0.7875 -2.3707 3.9726
SMILES: CSc1ncc(C(=O)N[C@H]2C[C@H]2NS(=O)(=O)[C@@H]2CCOCO2)nn1